## Vibrations of CS(=O)(=O)[C@]12CNC[C@@H]1C[C@H](C(F)F)N2, C8H14F2N2O2S (computed, gas phase, harmonic)

Harmonic vibrations (cm^-1): 59, 70, 80, 119, 170, 175, 197, 222, 240, 250, 282, 310, 332, 354, 385, 392, 406, 491, 512, 531, 566, 590, 630, 652, 674, 755, 767, 781, 888, 891, 925, 967, 972, 982, 1014, 1044, 1054, 1073, 1102, 1107, 1127, 1154, 1163, 1184, 1191, 1203, 1214, 1225, 1266, 1286, 1316, 1324, 1338, 1339, 1348, 1363, 1372, 1397, 1422, 1439, 1452, 1458, 1471, 1475, 1508, 1511, 1536, 2976, 3022, 3056, 3056, 3067, 3097, 3107, 3108, 3138, 3154, 3166, 3198, 3572, 3573
Zero-point energy: 618 kJ/mol
Entropy at 298.15 K (vibrations below 60 cm^-1 counted as 60): 490.7 J/(mol K)
Rotational constants (GHz): 0.912, 0.436, 0.373